Bond dissociation enthalpies of CCCC(=O)Nc1cccc(O)c1 (calculated, isolated molecules, 298.15 K, machine-learned potential, ±2 kJ/mol)

| bond | radicals formed | bond dissociation enthalpy (kJ/mol) |
| --- | --- | --- |
| C-H | CCCC(=O)Nc1cc[c]c(O)c1 + hydrogen atom ([H]) | 481 |
| C-H | CCCC(=O)Nc1[c]ccc(O)c1 + hydrogen atom ([H]) | 477 |
| C-H | CCCC(=O)Nc1[c]c(O)ccc1 + hydrogen atom ([H]) | 475 |
| C-H | CCCC(=O)Nc1c[c]cc(O)c1 + hydrogen atom ([H]) | 472 |
| C-O | CCCC(=O)Nc1c[c]ccc1 + hydroxyl radical ([OH]) | 470 |
| C-N | CCCC([NH])=O + Oc1c[c]ccc1 | 464 |
| C-H | [CH2]CCC(=O)Nc1cccc(O)c1 + hydrogen atom ([H]) | 425 |
| C-H | C[CH]CC(=O)Nc1cccc(O)c1 + hydrogen atom ([H]) | 415 |
| N-H | CCCC(=O)[N]c1cccc(O)c1 + hydrogen atom ([H]) | 408 |
| C-H | CC[CH]C(=O)Nc1cccc(O)c1 + hydrogen atom ([H]) | 392 |
| C-C | methyl radical ([CH3]) + [CH2]CC(=O)Nc1cccc(O)c1 | 375 |
| O-H | CCCC(=O)Nc1cccc([O])c1 + hydrogen atom ([H]) | 370 |
| C-C | [CH2]CC + O=[C]Nc1cccc(O)c1 | 368 |
| C-C | ethyl radical ([CH2]C) + [CH2]C(=O)Nc1cccc(O)c1 | 357 |
| C-N | CCC[C]=O + [NH]c1cccc(O)c1 | 351 |